# Computed bond strengths (gas phase, 298.15 K, ±0.5 kcal/mol)

## CCC(=O)CCOC

bond: radicals formed, bond dissociation enthalpy (kcal/mol)
- C-C: [CH3] + [CH2]C(=O)CCOC, 84.7
- C-C: [CH2]C + COCC[C]=O, 84.4
- C-C: CC[C]=O + [CH2]COC, 84.7
- C-C: [CH2]C(=O)CC + [CH2]OC, 81.4
- C-O: [CH2]CC(=O)CC + C[O], 86.0
- C-O: CCC(=O)CC[O] + [CH3], 84.4
- C-H: [CH2]CC(=O)CCOC + [H], 101.6
- C-H: C[CH]C(=O)CCOC + [H], 91.4
- C-H: CCC(=O)[CH]COC + [H], 93.3
- C-H: CCC(=O)C[CH]OC + [H], 95.7
- C-H: [CH2]OCCC(=O)CC + [H], 96.5

## C#CC(C)=S

- C-C: [C]#C + C[C]=S, 118.2
- C-C: C#C[C]=S + [CH3], 78.6
- C-H: [C]#CC(C)=S + [H], 126.9
- C-H: C#CC([CH2])=S + [H], 84.4

## O=c1ccn(Cl)cc1

- Cl-N: O=C1C=C[N]C=C1 + [Cl], 42.8
- C-H: O=c1[c]cn(Cl)cc1 + [H], 115.7
- C-H: O=c1c[c]n(Cl)cc1 + [H], 113.0

## FCc1cccnc1

- C-F: [F] + [CH2]c1cccnc1, 98.7
- C-C: [CH2]F + [c]1cccnc1, 103.3
- C-H: F[CH]c1cccnc1 + [H], 87.2
- C-H: FCc1[c]ccnc1 + [H], 112.2
- C-H: FCc1c[c]cnc1 + [H], 113.2
- C-H: FCc1cc[c]nc1 + [H], 107.9
- C-H: FCc1[c]nccc1 + [H], 106.3